## Vibrations (computed, gas phase, harmonic)

### CP(C)[C@@H]1C[C@@H]2CCC[C@@H](C(F)F)[C@@H]2C1, C12H21F2P

Frequencies (harmonic, cm-1): 25, 58, 60, 74, 124, 164, 187, 193, 201, 211, 229, 257, 266, 287, 315, 319, 362, 411, 446, 456, 539, 554, 609, 653, 690, 719, 729, 742, 815, 824, 849, 868, 873, 889, 904, 916, 942, 953, 963, 967, 1008, 1015, 1045, 1069, 1076, 1091, 1101, 1114, 1146, 1150, 1172, 1197, 1222, 1246, 1256, 1273, 1282, 1302, 1314, 1315, 1326, 1330, 1334, 1341, 1361, 1378, 1381, 1390, 1394, 1404, 1418, 1434, 1466, 1468, 1476, 1481, 1490, 1495, 1498, 1504, 1509, 3009, 3019, 3021, 3022, 3023, 3026, 3027, 3033, 3039, 3042, 3056, 3067, 3082, 3085, 3093, 3099, 3108, 3110, 3110, 3124, 3126
Zero-point energy: 8.570 eV
Entropy at 298.15 K (vibrations below 60 cm^-1 counted as 60): 525.7 J/(mol K)
Rotational constants (GHz): 0.733, 0.364, 0.294

### CP(C)[C@@H]1C[C@@H]2CCC[C@H](C(F)F)[C@@H]2C1, C12H21F2P

Frequencies (harmonic, cm-1): 34, 59, 62, 75, 128, 144, 180, 192, 199, 210, 229, 262, 286, 302, 320, 335, 340, 411, 423, 475, 514, 562, 579, 638, 683, 693, 728, 742, 807, 823, 850, 871, 874, 904, 913, 925, 945, 955, 963, 992, 1011, 1029, 1056, 1076, 1092, 1098, 1101, 1117, 1139, 1161, 1174, 1189, 1218, 1240, 1260, 1276, 1290, 1296, 1310, 1314, 1319, 1329, 1331, 1342, 1358, 1363, 1382, 1388, 1394, 1406, 1408, 1446, 1466, 1468, 1476, 1481, 1490, 1496, 1497, 1502, 1515, 3013, 3018, 3019, 3021, 3022, 3022, 3027, 3030, 3031, 3037, 3044, 3072, 3082, 3084, 3086, 3093, 3095, 3109, 3109, 3125, 3126
Zero-point energy: 8.567 eV
Entropy at 298.15 K (vibrations below 60 cm^-1 counted as 60): 526.4 J/(mol K)
Rotational constants (GHz): 0.874, 0.304, 0.264

### CP(C)[C@@H]1C[C@H]2CCC[C@@H](C(F)F)[C@H]2C1, C12H21F2P

Frequencies (harmonic, cm-1): 34, 53, 75, 85, 112, 148, 178, 186, 196, 211, 220, 258, 281, 290, 303, 342, 360, 421, 431, 475, 513, 563, 595, 613, 675, 690, 728, 765, 809, 823, 853, 873, 878, 904, 912, 923, 932, 953, 963, 984, 1011, 1026, 1055, 1074, 1088, 1094, 1114, 1120, 1146, 1160, 1172, 1182, 1218, 1233, 1265, 1287, 1290, 1298, 1306, 1309, 1315, 1328, 1332, 1348, 1355, 1364, 1380, 1387, 1393, 1405, 1409, 1447, 1466, 1468, 1476, 1481, 1490, 1494, 1495, 1501, 1512, 3015, 3016, 3019, 3021, 3022, 3022, 3024, 3031, 3036, 3038, 3050, 3072, 3081, 3082, 3086, 3087, 3096, 3109, 3109, 3124, 3126
Zero-point energy: 8.566 eV
Entropy at 298.15 K (vibrations below 60 cm^-1 counted as 60): 525.9 J/(mol K)
Rotational constants (GHz): 0.837, 0.310, 0.252

### CP(C)[C@@H]1C[C@H]2CCC[C@H](C(F)F)[C@@H]2C1, C12H21F2P

Frequencies (harmonic, cm-1): 24, 56, 58, 82, 108, 149, 190, 194, 204, 213, 226, 255, 264, 293, 327, 337, 392, 399, 420, 477, 527, 556, 584, 604, 662, 689, 727, 731, 806, 824, 856, 872, 874, 890, 905, 939, 952, 961, 962, 965, 1017, 1045, 1068, 1080, 1089, 1095, 1106, 1118, 1136, 1144, 1161, 1198, 1225, 1245, 1259, 1273, 1288, 1304, 1312, 1315, 1325, 1328, 1333, 1343, 1350, 1371, 1380, 1389, 1393, 1402, 1409, 1461, 1466, 1468, 1477, 1481, 1490, 1495, 1498, 1503, 1507, 2980, 2997, 3013, 3017, 3021, 3022, 3025, 3034, 3035, 3044, 3047, 3070, 3077, 3081, 3101, 3104, 3107, 3109, 3109, 3124, 3126
Zero-point energy: 8.564 eV
Entropy at 298.15 K (vibrations below 60 cm^-1 counted as 60): 526.7 J/(mol K)
Rotational constants (GHz): 0.910, 0.310, 0.251

### CP(C)[C@@H]1C[C@@H]2CCC[C@@H](F)C[C@@H]2O1, C11H20FOP

Frequencies (harmonic, cm-1): 21, 53, 72, 131, 141, 172, 180, 198, 214, 223, 249, 268, 277, 326, 334, 400, 418, 458, 474, 518, 531, 637, 688, 696, 729, 754, 790, 833, 836, 858, 877, 885, 908, 917, 935, 969, 973, 986, 1019, 1023, 1053, 1058, 1084, 1104, 1121, 1156, 1184, 1186, 1207, 1235, 1246, 1265, 1293, 1307, 1316, 1322, 1328, 1341, 1357, 1367, 1371, 1378, 1391, 1406, 1412, 1417, 1431, 1464, 1472, 1475, 1476, 1481, 1485, 1490, 1501, 1506, 2967, 3016, 3023, 3027, 3033, 3035, 3036, 3039, 3040, 3058, 3065, 3070, 3082, 3084, 3094, 3113, 3124, 3124, 3128, 3130
Zero-point energy: 8.118 eV
Entropy at 298.15 K (vibrations below 60 cm^-1 counted as 60): 503.4 J/(mol K)
Rotational constants (GHz): 1.255, 0.333, 0.303

### CP(C)[C@@H]1C[C@@H]2CCC[C@@H](F)C[C@H]2O1, C11H20FOP

Frequencies (harmonic, cm-1): 25, 54, 65, 97, 130, 166, 185, 200, 215, 225, 263, 274, 297, 335, 350, 355, 408, 441, 488, 509, 549, 607, 689, 701, 730, 754, 787, 817, 833, 866, 875, 880, 909, 923, 936, 953, 972, 986, 1016, 1029, 1067, 1069, 1084, 1100, 1120, 1149, 1184, 1193, 1212, 1234, 1255, 1269, 1296, 1306, 1314, 1326, 1331, 1338, 1353, 1360, 1371, 1388, 1396, 1403, 1406, 1417, 1434, 1465, 1473, 1477, 1479, 1485, 1487, 1491, 1496, 1501, 2967, 2985, 3007, 3030, 3033, 3033, 3034, 3042, 3046, 3047, 3063, 3066, 3085, 3098, 3101, 3116, 3123, 3124, 3127, 3129
Zero-point energy: 8.113 eV
Entropy at 298.15 K (vibrations below 60 cm^-1 counted as 60): 506.8 J/(mol K)
Rotational constants (GHz): 1.339, 0.321, 0.295